Computed reaction energies (isolated molecules, 298.15 K, machine-learned potential, ±3 kJ/mol)

| reaction | type | ΔH (kJ/mol) |
| --- | --- | --- |
| CS(=O)(=O)COC(=O)C(O)C#N + methane, C -> acetonitrile, CC#N + CS(=O)(=O)COC(=O)CO | exchange of groups with methane | -16.7 |
| CS(=O)(=O)COC(=O)C(O)C(=O)O + chlorine, ClCl -> O=C(O)C(O)C(=O)OCS(=O)(=O)CCl + hydrogen chloride, Cl | chlorination of a saturated carbon | -90.9 |
| CS(=O)(=O)COC(=O)C(O)C(F)(F)F -> CS(=O)(=O)COC(=O)C(=O)C(F)(F)F + hydrogen, [H][H] | loss of hydrogen from the alcohol | 128.3 |
| CS(=O)(=O)COC(=O)C(O)C(N)=O + methane, C -> CC(O)C(N)=O + CS(=O)(=O)COC=O | exchange of groups with methane | 40.3 |
| CS(=O)(=O)COC(=O)C(O)CN + chlorine, ClCl -> CS(=O)(=O)C(Cl)OC(=O)C(O)CN + hydrogen chloride, Cl | chlorination of a saturated carbon | -103.1 |
| CS(=O)(=O)COC(=O)C(O)CO + chlorine, ClCl -> CS(=O)(=O)C(Cl)OC(=O)C(O)CO + hydrogen chloride, Cl | chlorination of a saturated carbon | -97.0 |